Bonds broken and formed (computed, isolated molecules, 298.15 K, bond dissociation enthalpies in kJ/mol, ±2 kJ/mol)

CCOC(=O)CN(C)C + ClCl (chlorine) -> CN(C)CC(=O)OCCl + CCl (chloromethane): ΔH -71.5 kJ/mol
  broken: C-C in CCOC(=O)CN(C)C 377.6, Cl-Cl in ClCl (chlorine) 242.0
  formed: C-Cl in CN(C)CC(=O)OCCl 341.4, C-Cl in CCl (chloromethane) 349.7

CN(C)CC(=O)OCF + OO (hydrogen peroxide) -> CN(C)C(O)C(=O)OCF + O (water): ΔH -284.6 kJ/mol
  broken: C-H in CN(C)CC(=O)OCF 333.9, O-O in OO (hydrogen peroxide) 209.5
  formed: C-O in CN(C)C(O)C(=O)OCF 331.6, H-O in O (water) 496.4